Effects of one substituent, calculated (isolated molecules, 298.15 K, from a machine-learned potential, ±0.5 kcal/mol):

**Bond dissociation enthalpy**

| substituent | molecule | product | bond dissociation enthalpy (kcal/mol) |
| --- | --- | --- | --- |
| dimethylphosphino | CP(C)CSSCC(C)(C)C | CP(C)CS[S] + [CH2]C(C)(C)C | 59.1 |
| H | CSSCC(C)(C)C | CS[S] + [CH2]C(C)(C)C | 59.3 |
| tert-butyl | CC(C)(C)CSSCC(C)(C)C | [CH2]C(C)(C)C + CC(C)(C)CS[S] | 59.3 |
| mercapto | CC(C)(C)CSSCS | [CH2]C(C)(C)C + [S]SCS | 59.7 |
| fluoromethyl | CC(C)(C)CSSCCF | [CH2]C(C)(C)C + FCCS[S] | 60.3 |
| acetamido | CC(=O)NCSSCC(C)(C)C | CC(=O)NCS[S] + [CH2]C(C)(C)C | 61.8 |
| 4-nitrophenyl | CC(C)(C)CSSCc1ccc([N+](=O)[O-])cc1 | [CH2]C(C)(C)C + O=[N+]([O-])c1ccc(CS[S])cc1 | 62.1 |

| substituent | molecule | product | bond dissociation enthalpy (kcal/mol) |
| --- | --- | --- | --- |
| acetamido | CC(=O)NCOC(=O)C(N)O | CC(=O)NCOC(=O)C([NH])O + [H] | 102.3 |
| aminomethyl | NCCOC(=O)C(N)O | [NH]C(O)C(=O)OCCN + [H] | 102.4 |
| ethyl | CCCOC(=O)C(N)O | CCCOC(=O)C([NH])O + [H] | 102.5 |
| tert-butyl | CC(C)(C)COC(=O)C(N)O | CC(C)(C)COC(=O)C([NH])O + [H] | 102.5 |
| methoxy | COCOC(=O)C(N)O | COCOC(=O)C([NH])O + [H] | 102.6 |
| formyl | NC(O)C(=O)OCC=O | [NH]C(O)C(=O)OCC=O + [H] | 102.6 |
| methylthio | CSCOC(=O)C(N)O | CSCOC(=O)C([NH])O + [H] | 102.7 |
| phenyl | NC(O)C(=O)OCc1ccccc1 | [NH]C(O)C(=O)OCc1ccccc1 + [H] | 102.8 |
| mercapto | NC(O)C(=O)OCS | [NH]C(O)C(=O)OCS + [H] | 102.8 |
| chloro | NC(O)C(=O)OCCl | [NH]C(O)C(=O)OCCl + [H] | 102.9 |
| acetoxy | CC(=O)OCOC(=O)C(N)O | CC(=O)OCOC(=O)C([NH])O + [H] | 103.1 |
| methylsulfonyl | CS(=O)(=O)COC(=O)C(N)O | CS(=O)(=O)COC(=O)C([NH])O + [H] | 103.7 |

**Proton affinity**

| substituent | molecule | product | proton affinity (kcal/mol) |
| --- | --- | --- | --- |
| methylsulfonyl | CS(=O)(=O)c1cnc(-c2ccccc2)nc1 | CS(=O)(=O)c1cnc(-c2ccccc2)[nH+]c1 | 213.3 |
| fluoro | Fc1cnc(-c2ccccc2)nc1 | Fc1cnc(-c2ccccc2)[nH+]c1 | 214.0 |
| formyl | O=Cc1cnc(-c2ccccc2)nc1 | O=Cc1cnc(-c2ccccc2)[nH+]c1 | 214.7 |
| ethynyl | C#Cc1cnc(-c2ccccc2)nc1 | C#Cc1cnc(-c2ccccc2)[nH+]c1 | 218.3 |
| methoxycarbonyl | COC(=O)c1cnc(-c2ccccc2)nc1 | COC(=O)c1cnc(-c2ccccc2)[nH+]c1 | 218.8 |
| mercapto | Sc1cnc(-c2ccccc2)nc1 | Sc1cnc(-c2ccccc2)[nH+]c1 | 219.3 |
| hydroxy | Oc1cnc(-c2ccccc2)nc1 | Oc1cnc(-c2ccccc2)[nH+]c1 | 219.8 |
| acetoxy | CC(=O)Oc1cnc(-c2ccccc2)nc1 | CC(=O)Oc1cnc(-c2ccccc2)[nH+]c1 | 221.5 |
| vinyl | C=Cc1cnc(-c2ccccc2)nc1 | C=Cc1cnc(-c2ccccc2)[nH+]c1 | 222.0 |
| ethyl | CCc1cnc(-c2ccccc2)nc1 | CCc1cnc(-c2ccccc2)[nH+]c1 | 223.7 |
| amino | Nc1cnc(-c2ccccc2)nc1 | Nc1cnc(-c2ccccc2)[nH+]c1 | 224.5 |
| aminomethyl | NCc1cnc(-c2ccccc2)nc1 | NCc1cnc(-c2ccccc2)[nH+]c1 | 226.0 |